Calculated reaction enthalpies from bond strengths (gas phase, 298.15 K, bond dissociation enthalpies in kJ/mol, from a machine-learned potential, ±2 kJ/mol):

COC(=O)CC#CCC(C)=O + [H][H] → C#CCC(=O)OC + CC(C)=O
Broken: C-C in COC(=O)CC#CCC(C)=O 501.8, H-H in [H][H] 435.4
Formed: C-H in C#CCC(=O)OC 559.5, C-H in CC(C)=O 403.2
ΔH = 937.2 - 962.7 = -25.5 kJ/mol